Deprotonation enthalpy by substituent, calculated (isolated molecules, 298.15 K, ±0.4 kcal/mol)

substituent	molecule	product	deprotonation enthalpy (kcal/mol)
aminomethyl	NCNC(N)=O	NC[N-]C(N)=O	357.9
2-oxopropyl	CC(=O)CNC(N)=O	CC(=O)C[N-]C(N)=O	352.5
methyl	CNC(N)=O	C[N-]C(N)=O	362.5
benzyl	NC(=O)NCc1ccccc1	NC(=O)[N-]Cc1ccccc1	356.4
nitro	NC(=O)N[N+](=O)[O-]	NC(=O)[N-][N+](=O)[O-]	330.0
4-(trifluoromethyl)phenyl	NC(=O)Nc1ccc(C(F)(F)F)cc1	NC(=O)[N-]c1ccc(C(F)(F)F)cc1	338.0
tert-butyl	CC(C)(C)NC(N)=O	CC(C)(C)[N-]C(N)=O	359.6
4-cyanophenyl	N#Cc1ccc(NC(N)=O)cc1	N#Cc1ccc([N-]C(N)=O)cc1	334.1
acetoxy	CC(=O)ONC(N)=O	CC(=O)O[N-]C(N)=O	342.4
carbamoyl	NC(=O)NC(N)=O	NC(=O)[N-]C(N)=O	346.8
formyl	NC(=O)NC=O	NC(=O)[N-]C=O	345.9
chloro	NC(=O)NCl	NC(=O)[N-]Cl	343.5